Molecules relaxed and distorted, calculated positions (pm). Atoms in the order of the SMILES, hydrogens last

## OCC[C@H](Oc1ccccc1)c1ccccc1

1842 zJ higher:
33
positions
O 294.8 -175.3 -82.6
C 213.9 -228.7 22.2
C 62.9 -265.4 -18.0
C -7.3 -113.6 -31.1
O 47.3 -28.6 -140.1
C -9.1 79.5 -166.2
C -134.3 113.2 -120.3
C -204.4 227.8 -181.0
C -157.1 307.2 -261.9
C -4.5 273.6 -314.7
C 55.4 148.7 -278.7
C -14.2 -57.9 104.2
C -112.5 -118.3 202.8
C -144.0 -39.9 344.1
C -38.9 52.9 379.7
C 51.8 87.2 285.4
C 52.5 42.2 152.7
H 223.2 -106.4 -146.4
H 265.9 -341.6 21.6
H 219.7 -177.9 102.2
H 61.2 -309.2 -136.1
H 15.7 -309.0 51.2
H -106.5 -153.7 -58.7
H -180.3 46.3 -36.6
H -313.5 267.1 -146.1
H -177.0 390.8 -310.5
H 52.4 312.9 -380.1
H 150.9 122.6 -286.3
H -182.8 -198.4 183.2
H -166.5 -106.0 402.1
H -62.3 90.8 461.3
H 131.0 162.7 331.1
H 137.0 75.7 86.3

Relaxed:
33
positions
O 289.2 -180.8 -98.5
C 213.8 -239.5 6.1
C 66.2 -254.1 -27.7
C -12.7 -123.3 -26.3
O 50.9 -36.1 -119.8
C -17.6 73.9 -164.0
C -143.6 111.4 -118.7
C -204.0 224.8 -172.9
C -140.1 300.5 -269.9
C -13.3 262.4 -313.4
C 47.9 149.7 -260.9
C -20.3 -62.7 112.0
C -112.9 -113.6 202.9
C -120.0 -63.2 332.2
C -34.6 39.2 371.6
C 57.4 90.8 281.1
C 64.7 40.0 151.8
H 239.4 -104.4 -128.8
H 256.7 -338.2 22.3
H 225.4 -182.9 99.0
H 56.6 -300.2 -126.1
H 19.6 -320.6 45.3
H -114.3 -144.0 -61.6
H -194.4 55.6 -41.6
H -302.0 253.6 -137.5
H -187.9 388.0 -311.2
H 37.8 320.4 -388.9
H 145.8 118.3 -294.4
H -180.1 -192.7 172.1
H -192.4 -103.3 401.8
H -40.2 79.1 471.9
H 123.6 170.9 311.1
H 135.9 80.8 81.4

## CC(=O)CC(=O)N=[N+]=[N-]

442 zJ higher:
14
positions
C -67.6 189.0 -140.5
C -25.1 107.7 -16.6
O -33.5 118.3 106.2
C 27.5 -26.0 -54.2
C 82.3 -95.5 69.1
O 193.8 -113.3 107.2
N -22.4 -183.8 108.3
N -12.7 -245.2 220.2
N -0.8 -312.7 319.3
H -113.7 280.9 -86.5
H 11.5 202.9 -204.8
H -153.5 137.5 -186.5
H -11.0 -75.4 -126.0
H 149.5 0.4 -107.6

Relaxed:
14
positions
C -74.7 188.0 -130.9
C -27.0 102.8 -16.5
O -46.0 131.7 99.2
C 48.4 -23.8 -55.5
C 80.9 -106.2 65.7
O 187.4 -106.7 121.8
N -31.4 -183.2 106.2
N -9.1 -245.4 212.5
N 1.8 -304.4 307.4
H -114.6 281.5 -92.9
H 6.8 207.2 -200.7
H -152.4 134.5 -185.6
H -11.9 -80.9 -126.0
H 141.5 4.8 -104.5

## CS[C@H]1N[C@H]1[Si](C)(C)C

Relaxed:
24
positions
C 54.9 -187.6 318.6
S 75.8 -160.5 141.5
C -93.1 -126.6 99.7
N -153.8 2.5 131.8
C -123.8 -31.6 -10.5
Si 1.8 64.1 -112.7
C 114.3 -54.0 -203.4
C -97.5 163.2 -236.0
C 99.8 180.4 -4.6
H 153.3 -208.5 359.7
H 13.8 -99.0 366.5
H -10.1 -273.0 336.7
H -159.9 -210.5 114.9
H -80.2 64.1 165.3
H -215.2 -56.0 -64.1
H 182.0 0.5 -269.5
H 174.6 -112.8 -134.3
H 56.6 -123.2 -265.0
H -164.9 232.5 -185.5
H -157.9 98.1 -299.3
H -32.2 221.5 -301.2
H 159.5 126.2 68.8
H 167.5 239.9 -66.1
H 34.4 249.8 48.5

1783 zJ higher:
24
positions
C 56.1 -188.2 331.7
S 81.0 -164.3 145.7
C -85.3 -129.4 90.3
N -162.1 -1.7 137.0
C -118.8 -47.7 -16.7
Si -0.2 68.7 -113.8
C 125.3 -54.6 -219.2
C -99.3 168.5 -233.5
C 117.8 161.5 -6.1
H 170.4 -212.8 336.7
H 25.5 -92.7 373.7
H -16.2 -277.8 338.6
H -167.4 -201.8 86.7
H -75.0 60.9 179.3
H -227.8 -46.0 -63.6
H 190.0 -13.3 -266.6
H 176.7 -102.4 -129.3
H 64.8 -139.3 -266.0
H -173.9 215.4 -185.6
H -152.4 98.0 -302.8
H -35.4 211.7 -314.2
H 153.5 134.3 49.0
H 177.7 245.4 -60.4
H 16.8 265.4 63.0

## CN(C)NC(=O)N[C@H]1CO1

Relaxed:
21
positions
C 167.8 -135.4 -67.8
N 144.5 -3.6 -9.9
C 267.4 73.8 -1.3
N 88.5 -15.2 118.6
C -49.5 -16.4 131.7
O -103.3 -60.3 231.3
N -115.5 42.3 27.1
C -255.5 33.0 17.6
C -325.9 90.7 -95.7
O -308.9 -51.8 -84.5
H 73.1 -188.5 -75.1
H 237.5 -194.7 -7.1
H 209.6 -123.5 -167.5
H 342.8 24.2 61.2
H 308.0 86.6 -101.4
H 244.8 171.2 41.2
H 133.0 -81.1 181.5
H -60.0 62.2 -54.6
H -302.8 23.0 114.1
H -427.4 126.4 -84.5
H -268.2 136.9 -174.9

40 zJ higher:
21
positions
C 167.1 -136.5 -68.0
N 140.2 -5.4 -10.9
C 269.1 70.3 -1.5
N 89.5 -15.7 119.5
C -48.2 -18.9 130.4
O -102.8 -61.3 228.7
N -116.5 42.8 25.1
C -256.1 32.3 16.6
C -325.8 93.4 -96.5
O -304.7 -51.9 -83.1
H 76.4 -195.4 -74.1
H 238.0 -195.5 -4.4
H 211.1 -123.0 -169.3
H 343.9 24.4 64.3
H 305.4 87.2 -99.1
H 246.2 172.8 39.0
H 130.2 -80.1 182.1
H -60.0 60.7 -55.5
H -304.0 22.5 114.9
H -428.2 127.8 -84.5
H -268.2 140.4 -174.5